## Enthalpies of isomers of C15H22N3O2P (computed, isolated molecules, 298.15 K, from a machine-learned potential, ±1.3 kJ/mol)

| isomer | ΔH relative to the lowest isomer listed (kJ/mol) |
| --- | --- |
| COc1cc(C#C[C@]23CC[C@H](P(C)C)[C@@H]2CNCO3)[nH]n1 | 23.6 |
| COc1cc(C#C[C@]23CC[C@H](P(C)C)[C@H]2CNCO3)[nH]n1 | 0.0 |
| COc1cc(C#C[C@]23CC[C@@H](P(C)C)[C@H]2CNCO3)[nH]n1 | 12.9 |
| COc1cc(C#C[C@]23CC[C@@H](P(C)C)[C@@H]2CNCO3)[nH]n1 | 16.2 |